Computed bonds broken and formed (isolated molecules, 298.15 K, bond dissociation enthalpies in kJ/mol, ±2 kJ/mol)

CS(=O)NC(=S)NCO + Cl → CS(=O)NC(=S)NCCl + O: ΔH 3 kJ/mol
  broken: C-O in CS(=O)NC(=S)NCO 388, Cl-H in Cl 431
  formed: C-Cl in CS(=O)NC(=S)NCCl 320, O-H in O 496